Conformers, calculated (gas phase, atoms numbered as in the SMILES, hydrogens last, ±0.4 kJ/mol)

COC(=O)CC(O)(O)c1cccs1

conformer	shape	energy above the lowest (kJ/mol)
1	C1-O2-C3-O4 0°; O2-C3-C5-C6 -143°; C3-C5-C6-O7 63°; C5-C6-O7-H19 -175°; C5-C6-O8-H20 45°; hydrogen bond O8-H···O4 1.90 Å	0.00
2	C1-O2-C3-O4 0°; O2-C3-C5-C6 138°; C3-C5-C6-O7 60°; C5-C6-O7-H19 -41°; C5-C6-O8-H20 -179°; hydrogen bond O7-H···O4 1.92 Å	9.58
3	C1-O2-C3-O4 0°; O2-C3-C5-C6 -145°; C3-C5-C6-O7 -177°; C5-C6-O7-H19 -180°; C5-C6-O8-H20 45°; hydrogen bond O8-H···O4 1.93 Å	9.74
4	C1-O2-C3-O4 -3°; O2-C3-C5-C6 -53°; C3-C5-C6-O7 -52°; C5-C6-O7-H19 -180°; C5-C6-O8-H20 -47°	10.43
5	C1-O2-C3-O4 0°; O2-C3-C5-C6 177°; C3-C5-C6-O7 -62°; C5-C6-O7-H19 60°; C5-C6-O8-H20 -59°; hydrogen bond O7-H···O4 2.19 Å; hydrogen bond O8-H···O4 2.15 Å	11.42

COC(=O)CC(O)O

conformer	shape	energy above the lowest (kJ/mol)
1	C1-O2-C3-O4 0°; O2-C3-C5-C6 144°; C3-C5-C6-O7 59°; C5-C6-O7-H15 -47°; C5-C6-O8-H16 169°; hydrogen bond O7-H···O4 1.94 Å	0.00
2	C1-O2-C3-O4 1°; O2-C3-C5-C6 -180°; C3-C5-C6-O7 64°; C5-C6-O7-H15 -62°; C5-C6-O8-H16 62°; hydrogen bond O7-H···O4 2.22 Å; hydrogen bond O8-H···O4 2.20 Å	6.25
3	C1-O2-C3-O4 -3°; O2-C3-C5-C6 -52°; C3-C5-C6-O7 71°; C5-C6-O7-H15 -49°; C5-C6-O8-H16 177°	8.09
4	C1-O2-C3-O4 1°; O2-C3-C5-C6 -168°; C3-C5-C6-O7 -62°; C5-C6-O7-H15 63°; C5-C6-O8-H16 171°; hydrogen bond O7-H···O4 2.08 Å	8.18

COC(C)(O)O

conformer	shape	energy above the lowest (kJ/mol)
1	C1-O2-C3-C4 58°; O2-C3-O5-H13 -70°; O2-C3-O6-H14 -15°	0.00
2	C1-O2-C3-C4 -171°; O2-C3-O5-H13 50°; O2-C3-O6-H14 97°	1.05
3	C1-O2-C3-C4 67°; O2-C3-O5-H13 -172°; O2-C3-O6-H14 47°	4.03
4	C1-O2-C3-C4 180°; O2-C3-O5-H13 -61°; O2-C3-O6-H14 62°	8.37

COC(O)(O)CC(F)(F)F

conformer	shape	energy above the lowest (kJ/mol)
1	C1-O2-C3-O4 -62°; O2-C3-O4-H14 -60°; O2-C3-O5-H15 -114°; O2-C3-C6-C7 53°; C3-C6-C7-F8 -76°	0.00
2	C1-O2-C3-O4 -172°; O2-C3-O4-H14 -36°; O2-C3-O5-H15 -75°; O2-C3-C6-C7 51°; C3-C6-C7-F8 49°	1.69
3	C1-O2-C3-O4 60°; O2-C3-O4-H14 -83°; O2-C3-O5-H15 -172°; O2-C3-C6-C7 -175°; C3-C6-C7-F8 -46°	4.71
4	C1-O2-C3-O4 178°; O2-C3-O4-H14 28°; O2-C3-O5-H15 76°; O2-C3-C6-C7 -159°; C3-C6-C7-F8 74°	9.92
5	C1-O2-C3-O4 -72°; O2-C3-O4-H14 -40°; O2-C3-O5-H15 -97°; O2-C3-C6-C7 -62°; C3-C6-C7-F8 -56°	10.22

COC(O)(O)CC(N)=O

conformer	shape	energy above the lowest (kJ/mol)
1	C1-O2-C3-O4 -62°; O2-C3-O4-H13 132°; O2-C3-O5-H14 79°; O2-C3-C6-C7 -64°; C3-C6-C7-N8 133°; hydrogen bond O5-H···O9 1.84 Å	0.00
2	C1-O2-C3-O4 59°; O2-C3-O4-H13 155°; O2-C3-O5-H14 104°; O2-C3-C6-C7 -176°; C3-C6-C7-N8 -138°; hydrogen bond O4-H···O9 1.82 Å	3.48
3	C1-O2-C3-O4 168°; O2-C3-O4-H13 -64°; O2-C3-O5-H14 -163°; O2-C3-C6-C7 -180°; C3-C6-C7-N8 132°; hydrogen bond O5-H···O9 1.85 Å	6.02

COC(O)(O)CNC(C)=O

conformer	shape	energy above the lowest (kJ/mol)
1	C1-O2-C3-O4 -56°; O2-C3-O4-H14 -97°; O2-C3-O5-H15 -130°; O2-C3-C6-N7 50°; C3-C6-N7-C8 72°; hydrogen bond O4-H···O10 1.78 Å	0.00
2	C1-O2-C3-O4 -62°; O2-C3-O4-H14 125°; O2-C3-O5-H15 105°; O2-C3-C6-N7 -179°; C3-C6-N7-C8 81°; hydrogen bond O5-H···O10 1.86 Å	2.20
3	C1-O2-C3-O4 -171°; O2-C3-O4-H14 62°; O2-C3-O5-H15 141°; O2-C3-C6-N7 166°; C3-C6-N7-C8 76°; hydrogen bond O5-H···O10 1.81 Å	8.93
4	C1-O2-C3-O4 -57°; O2-C3-O4-H14 -69°; O2-C3-O5-H15 7°; O2-C3-C6-N7 59°; C3-C6-N7-C8 -104°	13.07
5	C1-O2-C3-O4 -55°; O2-C3-O4-H14 -87°; O2-C3-O5-H15 -101°; O2-C3-C6-N7 46°; C3-C6-N7-C8 73°; hydrogen bond O5-H···O10 1.78 Å	13.63